# Dog cut from silver, Ag40, calculated

Root-mean-square spreads of the atoms along three axes (Å): as cut 5.6 × 3.1 × 1.7, relaxed 3.1 × 2.4 × 1.8

Energy released: 20.9 eV, error not measured

---

# Dumbbell cut from diamond, C30H46, heated, 1.5 ps at each temperature

| temperature (K) | bonds left from before heating | pieces | outcome |
| --- | --- | --- | --- |
| 300 | 100% | 1 | holds its shape |
| 700 | 100% | 1 | holds its shape |
| 1100 | 100% | 1 | holds its shape |
| 1600 | 100% | 1 | bends but holds |
| 2200 | 100% | 1 | bends but holds |